Reaction thermochemistry (calculated, gas phase, 298.15 K, from a machine-learned potential, ±0.8 kcal/mol)

{"reaction": "c1cc2c(nn1)CC1NCCCC1C2 + ClCl → Clc1cnnc2c1CC1CCCNC1C2 + Cl", "delta_h_kcal_per_mol": -28.4}
{"reaction": "CC(=O)C(=O)Cc1ccco1 + CN → CN=C(C)C(=O)Cc1ccco1 + O", "delta_h_kcal_per_mol": -4.1}
{"reaction": "O=C(O)C1C2C(c3ccc([N+](=O)[O-])cc3)C12 + ClCl → O=C(O)C1C2C(c3ccc([N+](=O)[O-])cc3)C12Cl + Cl", "delta_h_kcal_per_mol": -24.3}
{"reaction": "CC(=S)OCN + ClCl → CC(=S)OC(N)Cl + Cl", "delta_h_kcal_per_mol": -28.2}